Calculated bond strengths (isolated molecules, 298.15 K, machine-learned potential, ±0.5 kcal/mol)

N#Cc1ccc(CC(N)(C#N)OC(F)(F)F)cc1:

bond: radicals formed; bond dissociation enthalpy (kcal/mol)
C-C: [C]#N + N#CC(N)(Cc1cc[c]cc1)OC(F)(F)F; 133.1
C-C: N#Cc1cc[c]cc1 + [CH2]C(N)(C#N)OC(F)(F)F; 105.9
C-C: [CH2]c1ccc(C#N)cc1 + N#C[C](N)OC(F)(F)F; 66.4
C-N: N#C[C](Cc1ccc(C#N)cc1)OC(F)(F)F + [NH2] (amino radical); 82.4
C-C: N#Cc1ccc(C[C](N)OC(F)(F)F)cc1 + [C]#N; 107.0
C-O: N#C[C](N)Cc1ccc(C#N)cc1 + [O]C(F)(F)F; 80.6
C-O: N#Cc1ccc(CC(N)([O])C#N)cc1 + F[C](F)F; 100.3
C-F: N#Cc1ccc(CC(N)(C#N)O[C](F)F)cc1 + [F] (fluorine atom); 126.8
C-H: N#Cc1[c]cc(CC(N)(C#N)OC(F)(F)F)cc1 + [H] (hydrogen atom); 114.8
C-H: N#Cc1c[c]c(CC(N)(C#N)OC(F)(F)F)cc1 + [H] (hydrogen atom); 113.7
C-H: N#Cc1ccc([CH]C(N)(C#N)OC(F)(F)F)cc1 + [H] (hydrogen atom); 91.6
N-H: N#Cc1ccc(CC([NH])(C#N)OC(F)(F)F)cc1 + [H] (hydrogen atom); 106.9

C#CC(C)(O)C#N:

C-C: [C]#C + C[C](O)C#N; 105.8
C-C: C#C[C](O)C#N + [CH3] (methyl radical); 70.6
C-O: C#C[C](C)C#N + [OH] (hydroxyl radical); 74.8
C-C: C#C[C](C)O + [C]#N; 97.4
C-H: [C]#CC(C)(O)C#N + [H] (hydrogen atom); 134.0
C-H: C#CC([CH2])(O)C#N + [H] (hydrogen atom); 105.4
O-H: C#CC(C)([O])C#N + [H] (hydrogen atom); 110.2

C#CCC(C)(O)C#N:

C-C: [C]#C + [CH2]C(C)(O)C#N; 126.9
C-C: C#C[CH2] + C[C](O)C#N; 66.5
C-C: C#CC[C](O)C#N + [CH3] (methyl radical); 80.6
C-O: C#CC[C](C)C#N + [OH] (hydroxyl radical); 87.2
C-C: C#CC[C](C)O + [C]#N; 112.4
C-H: [C]#CCC(C)(O)C#N + [H] (hydrogen atom); 133.7
C-H: C#C[CH]C(C)(O)C#N + [H] (hydrogen atom); 92.0
C-H: C#CCC([CH2])(O)C#N + [H] (hydrogen atom); 104.5
O-H: C#CCC(C)([O])C#N + [H] (hydrogen atom); 109.7

C#CCC(O)(C#N)C1CO1:

C-C: [C]#C + [CH2]C(O)(C#N)C1CO1; 126.3
C-C: C#C[CH2] + N#C[C](O)C1CO1; 64.9
C-O: C#CC[C](C#N)C1CO1 + [OH] (hydroxyl radical); 87.0
C-C: C#CC[C](O)C1CO1 + [C]#N; 109.2
C-C: C#CC[C](O)C#N + [CH]1CO1; 85.0
C-H: [C]#CCC(O)(C#N)C1CO1 + [H] (hydrogen atom); 133.9
C-H: C#C[CH]C(O)(C#N)C1CO1 + [H] (hydrogen atom); 91.4
O-H: C#CCC([O])(C#N)C1CO1 + [H] (hydrogen atom); 110.8
C-H: C#CCC(O)(C#N)[C]1CO1 + [H] (hydrogen atom); 105.0
C-H: C#CCC(O)(C#N)C1[CH]O1 + [H] (hydrogen atom); 105.4